Computed bonds broken and formed (isolated molecules, 298.15 K, bond dissociation enthalpies in kJ/mol, ±2 kJ/mol):

O=C(O)N1CCC(C2CC2)CC1=O + [H][H] (hydrogen) → O=C(O)N1CCCCC1=O + C1CC1 (cyclopropane); broken C-C in O=C(O)N1CCC(C2CC2)CC1=O 408.2, H-H in [H][H] (hydrogen) 435.4; formed C-H in O=C(O)N1CCCCC1=O 410.4, C-H in C1CC1 (cyclopropane) 454.7; ΔH 843.6 - 865.1 = -21.5 kJ/mol

O=Cc1cc(C2CC2)n[nH]1 + BrBr (bromine) → O=CBr + Brc1cc(C2CC2)n[nH]1; broken C-C in O=Cc1cc(C2CC2)n[nH]1 446.1, Br-Br in BrBr (bromine) 192.5; formed C-Br in O=CBr 283.1, C-Br in Brc1cc(C2CC2)n[nH]1 359.7; ΔH 638.6 - 642.8 = -4.2 kJ/mol